## Computed electron affinities of radicals (gas phase, 298.15 K, ±2 kJ/mol)

radical	anion	electron affinity (kJ/mol)
CC(C)(C)c1cc([NH])cc(N)n1	CC(C)(C)c1cc([NH-])cc(N)n1	211.1
CC(C)(C)c1cc(N)cc([NH])n1	CC(C)(C)c1cc(N)cc([NH-])n1	190.3
[CH2]S(=O)c1cc(-c2ccc(Cl)cc2)no1	[CH2-]S(=O)c1cc(-c2ccc(Cl)cc2)no1	237.6
[CH2]C(=O)C1CCC(C(N)=O)CC1	[CH2-]C(=O)C1CCC(C(N)=O)CC1	232.4
CC(=O)[C]1CCC(C(N)=O)CC1	CC(=O)[C-]1CCC(C(N)=O)CC1	166.5
CC(=O)C1CC[C](C(N)=O)CC1	CC(=O)C1CC[C-](C(N)=O)CC1	145.7
CC(=O)C1CCC(C([NH])=O)CC1	CC(=O)C1CCC(C([NH-])=O)CC1	289.9